Calculated positions (Å) and forces (kcal/mol/Å, ±0.2), distorted molecules. Atoms in the order of the SMILES, hydrogens last

CN(C)[C@H]1C=C[C@H](C(=O)O)C=C1

Energy above the relaxed shape: 9.5 kcal/mol

Positions:
C1 1.952 -0.514 -1.478
N2 1.901 -0.946 -0.052
C3 3.102 -0.500 0.616
C4 0.672 -0.566 0.660
C5 0.381 0.929 0.632
C6 -0.750 1.490 0.181
C7 -1.915 0.645 -0.342
C8 -3.139 0.993 0.441
O9 -3.245 1.778 1.356
O10 -4.235 0.306 -0.104
C11 -1.641 -0.805 -0.319
C12 -0.486 -1.346 0.130
H13 1.030 -0.825 -1.941
H14 2.020 0.610 -1.521
H15 2.736 -0.949 -1.953
H16 3.056 -0.808 1.642
H17 4.000 -0.932 0.122
H18 3.255 0.598 0.606
H19 0.858 -0.798 1.679
H20 1.137 1.616 0.969
H21 -0.882 2.511 0.212
H22 -2.093 0.950 -1.365
H23 -4.990 0.554 0.431
H24 -2.417 -1.486 -0.679
H25 -0.320 -2.423 0.087

Forces:
C1 -61.7 46.7 62.0
N2 9.2 -0.9 -25.2
C3 13.4 6.9 -11.6
C4 -1.5 31.3 -29.0
C5 -11.6 3.1 -10.8
C6 4.4 -72.1 -1.7
C7 29.8 28.2 15.9
C8 -43.6 2.4 -1.5
O9 2.3 -21.5 -20.2
O10 30.0 15.5 15.1
C11 18.2 -36.8 7.1
C12 -13.5 1.6 -5.4
H13 -6.6 -0.1 -7.0
H14 0.7 -19.7 -5.6
H15 55.0 -28.4 -28.3
H16 4.7 -6.0 13.2
H17 -14.7 2.3 8.8
H18 -4.0 -4.1 -1.7
H19 2.4 -13.3 25.0
H20 8.2 -1.3 4.8
H21 -6.7 47.2 0.3
H22 -8.0 1.9 -9.5
H23 -6.5 2.6 4.3
H24 4.7 8.7 1.4
H25 -4.8 5.9 -0.3

Bond to hydrogen, length, relaxed length, force on H away from its neighbour:
C1–H13 1.078 1.088 8.7
C1–H14 1.127 1.099 -19.4
C1–H15 1.015 1.089 67.9
C3–H16 1.072 1.089 14.2
C3–H17 1.112 1.089 -16.7
C3–H18 1.109 1.100 -4.6
C4–H19 1.061 1.097 27.3
C5–H20 1.076 1.083 6.4
C6–H21 1.030 1.081 47.7
C7–H22 1.082 1.097 10.8
O10–H23 0.958 0.966 8.2
C11–H24 1.093 1.082 -9.2
C12–H25 1.091 1.083 -6.5

Cc1ccc(CC(=O)NCOC(F)(F)F)cc1

Energy above the relaxed shape: 32.8 kcal/mol

Positions:
C1 1.422 3.248 -2.312
C2 1.123 2.346 -1.164
C3 2.222 1.674 -0.447
C4 1.940 0.807 0.694
C5 0.663 0.754 1.169
C6 0.435 -0.108 2.330
C7 -0.126 -1.501 2.069
O8 -0.414 -2.319 2.911
N9 -0.237 -1.896 0.675
C10 -0.836 -3.021 0.318
O11 -2.333 -2.861 0.128
C12 -2.724 -2.483 -1.052
F13 -2.038 -1.349 -1.464
F14 -3.978 -2.292 -1.092
F15 -2.451 -3.397 -1.981
C16 -0.365 1.463 0.568
C17 -0.098 2.184 -0.547
H18 0.398 3.519 -2.826
H19 1.917 4.141 -2.032
H20 2.045 2.727 -2.938
H21 3.207 1.729 -0.932
H22 2.825 0.355 1.081
H23 -0.261 0.408 3.008
H24 1.318 -0.282 2.936
H25 -0.092 -1.145 0.062
H26 -0.457 -3.454 -0.633
H27 -0.722 -3.810 1.150
H28 -1.388 1.406 0.998
H29 -0.971 2.790 -0.978

Forces:
C1 -92.1 8.2 5.6
C2 65.1 -30.0 65.2
C3 -47.2 -10.6 -17.3
C4 36.7 68.1 -84.2
C5 6.0 -13.8 12.1
C6 -28.0 -13.5 32.6
C7 -10.8 -36.9 -39.6
O8 4.6 17.1 6.6
N9 39.8 73.6 81.6
C10 -34.9 -96.6 -13.3
O11 19.8 -10.5 43.0
C12 60.1 2.7 -20.8
F13 -17.6 -9.5 2.3
F14 -52.4 22.9 3.9
F15 9.5 -11.9 -19.6
C16 -15.3 -21.8 27.6
C17 -61.1 62.4 -51.4
H18 49.8 -10.1 16.2
H19 7.4 21.1 11.0
H20 29.9 -24.0 -45.4
H21 -6.3 -1.9 15.1
H22 -0.7 -14.5 16.3
H23 -0.7 -10.1 -1.1
H24 6.8 1.6 -2.3
H25 2.0 16.6 -28.6
H26 -6.5 10.1 14.2
H27 -12.1 31.5 -30.2
H28 20.0 2.7 -10.3
H29 28.2 -23.0 11.1

Bond to hydrogen, length, relaxed length, force on H away from its neighbour:
C1–H18 1.177 1.089 -52.7
C1–H19 1.059 1.091 24.2
C1–H20 1.025 1.089 58.1
C3–H21 1.099 1.083 -12.4
C4–H22 1.066 1.083 11.5
C6–H23 1.100 1.091 -5.0
C6–H24 1.085 1.090 4.0
N9–H25 0.980 1.006 30.9
C10–H26 1.112 1.087 -18.3
C10–H27 1.152 1.083 -44.6
C16–H28 1.111 1.083 -22.5
C17–H29 1.147 1.082 -37.8

CO[C@@H]1CC[C@H](N)C1

Energy above the relaxed shape: 6.1 kcal/mol

Positions:
C1 2.432 0.567 0.980
O2 1.586 0.170 -0.013
C3 0.324 0.851 -0.017
C4 -0.625 0.300 1.103
C5 -1.751 -0.338 0.395
C6 -1.256 -0.705 -1.008
N7 -0.521 -1.966 -0.907
C8 -0.428 0.554 -1.327
H9 3.364 -0.001 0.886
H10 2.643 1.642 0.912
H11 2.003 0.394 1.987
H12 0.544 1.893 0.103
H13 -0.035 -0.393 1.699
H14 -0.921 1.120 1.806
H15 -2.154 -1.227 0.937
H16 -2.588 0.357 0.261
H17 -2.077 -0.782 -1.671
H18 -0.231 -2.257 -1.859
H19 0.345 -1.821 -0.444
H20 0.268 0.368 -2.160
H21 -1.040 1.383 -1.570

Forces:
C1 14.4 11.0 32.9
O2 -28.3 -15.9 -34.5
C3 -0.8 -16.2 2.7
C4 34.9 39.6 19.8
C5 -47.7 -29.4 -3.8
C6 16.9 13.9 34.2
N7 -10.6 -8.6 -46.0
C8 37.4 -32.9 2.5
H9 -5.4 4.2 1.0
H10 3.5 -0.3 -0.3
H11 5.3 -0.8 -5.9
H12 -0.1 17.4 1.5
H13 -1.6 -4.8 0.4
H14 1.7 -15.4 -13.6
H15 6.4 14.5 -11.3
H16 2.4 0.7 3.9
H17 -17.2 -11.1 -17.4
H18 -7.8 3.9 18.3
H19 18.1 7.0 14.5
H20 -3.2 5.2 6.7
H21 -18.2 18.1 -5.6

Bond to hydrogen, length, relaxed length, force on H away from its neighbour:
C1–H9 1.095 1.086 -6.9
C1–H10 1.098 1.095 0.4
C1–H11 1.108 1.094 -7.3
C3–H12 1.072 1.095 17.1
C4–H13 1.088 1.090 2.4
C4–H14 1.120 1.089 -20.3
C5–H15 1.116 1.087 -19.3
C5–H16 1.096 1.091 -1.9
C6–H17 1.058 1.090 25.1
N7–H18 1.037 1.013 -20.1
N7–H19 0.993 1.014 23.6
C8–H20 1.101 1.088 -8.0
C8–H21 1.059 1.093 26.0